# Geometry (computed, isolated molecules, Å, at the energy minimum)

25
C12H6F3N3O
C -0.9665 -3.7401 1.6563
H -2.8853 -0.9615 1.3251
H -0.9992 -4.7562 2.0296
H 2.5830 -0.0938 -0.8486
C -2.0447 -1.6376 1.2769
C 0.5536 0.5055 -0.3714
C 0.6041 1.8292 -0.8568
C -1.5316 2.1888 -0.2679
C 1.9668 3.4703 -1.8864
H 2.2975 -2.3887 0.0619
C -0.6817 0.1362 0.1783
O 1.8057 2.2055 -1.3913
N -0.3909 2.6647 -0.8199
N 0.1787 -3.3547 1.1278
C -0.8395 -1.1940 0.7060
F 1.1576 3.7205 -2.9006
C 0.2489 -2.0866 0.6523
F 3.2141 3.5332 -2.3202
F 1.7978 4.3983 -0.9610
C 1.6467 -0.4138 -0.4169
N -1.7334 0.9926 0.2272
H -2.3586 2.8844 -0.2404
C 1.4934 -1.6676 0.0797
H -3.0091 -3.3118 2.2045
C -2.1072 -2.9227 1.7558
SMILES: FC(F)(F)Oc1ncnc2c1ccc1ncccc12

41
C14H18F3N5O
C 2.9178 -3.5975 -0.9292
H 0.5163 -2.5615 1.3492
H 2.5547 -1.2765 1.7742
H 1.8548 -1.2751 -2.0067
N -0.6580 1.3902 -0.0324
C 1.1879 -2.1405 -2.0093
C 1.2047 -2.3869 0.5169
C -1.9114 1.2105 0.0558
H 2.7401 -3.7193 1.2247
N -5.0620 2.9675 0.1817
O -1.2298 3.8758 1.0770
F 0.4124 5.0329 1.8351
H 2.7325 -0.9140 0.0701
C 1.9957 -1.1246 0.8489
C -2.8444 2.3276 0.2897
H 0.3734 -0.1037 1.8334
C 2.0180 -3.4129 -2.1456
C 2.0900 -3.6230 0.3525
H -0.3345 -3.0245 -0.8130
H 1.3465 -4.2731 -2.2294
N -4.1142 2.0388 0.0347
C 1.0549 0.0626 0.9955
H 1.5979 0.9880 1.1840
H -5.4591 4.9044 0.6975
H 0.8653 0.5511 -1.0795
N -0.5094 -0.9902 -0.5452
H 2.6096 -3.3825 -3.0613
C 0.2053 0.2428 -0.2571
F -1.5040 5.3335 2.7507
H 3.4905 -4.5218 -1.0164
C -2.5214 3.6227 0.7600
H 1.4522 -4.5118 0.3355
F -1.1214 6.0891 0.7716
H -2.4025 0.2439 -0.0473
C -0.8854 5.0923 1.6065
H 3.6448 -2.7823 -0.8911
C 0.3450 -2.1700 -0.7303
C -4.6813 4.1620 0.5948
H 0.5219 -2.0227 -2.8679
H -1.0602 -0.8628 -1.3881
N -3.4334 4.5416 0.9095
SMILES: FC(F)(F)Oc1ncnnc1/C=N/[C@H]1CC[C@@H]2CCCC[C@@H]2N1

41
C14H18F3N5O
H -2.4052 -3.9626 -0.2672
C -0.8818 -2.4678 -0.3127
C 1.1097 -2.1483 1.2144
C 1.5775 -1.4548 -0.0640
H -0.8673 -2.1830 3.1452
H -2.6983 -2.6754 -1.4308
C -0.3475 -2.6545 1.1154
H 2.5229 -0.9372 0.0891
H -3.2694 -1.1187 0.4359
H -1.2006 -0.8957 2.0016
F -0.5722 6.0916 -0.1610
H 3.9702 3.6632 -3.2750
N 2.6811 1.5192 -1.2142
C 0.8397 1.7344 0.3697
C 0.4324 5.6573 -0.8949
H 1.7877 -2.9727 1.4370
N -0.7272 -1.1064 -0.8344
C -2.3458 -2.8817 -0.4191
H -1.4753 -0.5157 -0.4976
H 0.5780 2.4489 1.1458
H 1.7376 -2.1820 -0.8618
H -0.3077 -3.1245 -0.9720
C 0.5482 -0.4486 -0.5639
C 3.3059 3.2824 -2.5134
C -2.6992 -2.4464 2.0254
C -1.2537 -1.9783 2.1439
F 1.4914 6.4083 -0.6541
H 1.1866 -1.4457 2.0455
C 1.6148 3.6185 -1.1150
H -0.3681 -3.7313 1.3159
H 0.9117 0.0049 -1.4876
C 1.7309 2.2781 -0.6870
F 0.1073 5.7635 -2.1697
H -4.2551 -2.5590 0.5231
N 0.3407 0.5681 0.4658
N 3.4871 2.0243 -2.1561
O 0.6319 4.3495 -0.5232
C -3.2305 -2.1971 0.6187
N 2.3890 4.1346 -2.0235
H -3.3234 -1.9409 2.7636
H -2.7538 -3.5182 2.2424
SMILES: FC(F)(F)Oc1ncnnc1/C=N\[C@H]1CC[C@H]2CCCC[C@H]2N1

41
C14H18F3N5O
C 1.2010 1.3646 0.4588
N 0.0054 -1.0250 -0.8121
C 2.4544 -0.7441 0.8954
H 4.5318 1.0369 1.2901
H 2.2395 0.9035 2.2481
C 1.0909 2.8508 0.7558
H 0.9043 2.9755 1.8261
C 1.1437 -1.4150 1.2889
F -3.2314 -4.7917 -3.4376
H 2.5001 3.5141 -0.7271
N -0.0147 0.6855 0.8997
O -3.0297 -3.0269 -2.2278
C -1.0618 -1.2057 -1.4766
H 0.2304 3.2702 0.2282
F -4.4708 -4.6470 -1.6923
C -2.4678 -1.1082 -0.9969
H 1.1485 -2.4699 1.0112
H 2.2873 4.6410 0.6006
N -4.0926 0.0149 0.1903
C 2.3693 3.5809 0.3570
F -4.8823 -3.4217 -3.4125
C -4.9567 -0.8882 -0.2352
H 1.3648 1.2416 -0.6235
H 2.6381 -0.9018 -0.1703
C -0.0510 -0.7339 0.6349
C -3.4563 -2.0239 -1.4146
H -0.8427 1.1176 0.5081
N -2.8211 -0.1016 -0.2111
H 3.2854 -1.1987 1.4389
H -5.9757 -0.7710 0.1026
H 3.8519 1.3122 -0.3053
C 3.5866 2.9698 1.0449
H 3.5030 3.1257 2.1245
C 2.4012 0.7524 1.1732
H -0.9755 -1.1228 1.0673
C 3.6797 1.4732 0.7644
H 1.0040 -1.3527 2.3698
C -3.9258 -3.9653 -2.6824
H 4.4978 3.4750 0.7209
N -4.6997 -1.9301 -1.0449
H -0.9635 -1.4601 -2.5296
SMILES: FC(F)(F)Oc1ncnnc1/C=N\[C@H]1CC[C@H]2CCCC[C@@H]2N1

11
C3HF3N2O2
N 0.0589 0.7915 2.4544
F -1.3484 -0.0683 -2.8348
H 1.7990 -0.3251 2.5549
F 0.7001 0.1196 -2.2206
C 0.9748 0.0167 1.9539
O -0.9727 0.3869 -0.7688
N 0.8145 -0.3240 0.6304
F -0.4443 -1.6005 -1.6331
C -0.4955 -0.3041 -1.8634
C -0.2757 0.3089 0.3673
O -0.8108 0.9984 1.3599
SMILES: FC(F)(F)Oc1ncno1

11
C2HF3N4O
C 0.3008 -1.7706 -0.6979
N -0.8811 1.8114 0.7254
H -1.7363 2.2986 0.9322
F -0.4901 -1.4570 -1.7116
C 0.4392 0.3975 0.1464
O 1.0645 -0.7100 -0.2986
N 1.1746 1.4499 0.5433
F 1.1394 -2.7078 -1.0826
N -0.8640 0.5750 0.2422
F -0.4476 -2.2400 0.2877
N 0.3006 2.3531 0.9136
SMILES: FC(F)(F)Oc1nn[nH]n1